Computed geometry (gas phase, Å, at the energy minimum)

42
C14H22ClN5
Cl -4.53 -4.79 1.47
N -1.99 -5.20 1.80
C -0.76 -4.71 1.95
N -2.72 -2.95 1.64
H 3.08 0.07 -2.73
C 0.09 1.24 -1.41
H 1.07 -2.14 0.31
H 0.04 -5.43 2.07
C -0.71 2.48 -1.82
C -0.09 1.01 0.10
H 0.79 -1.36 2.29
C -2.90 -4.25 1.66
H -0.88 4.59 -1.38
C 2.20 -1.04 -1.13
H 0.08 -1.47 -0.96
H -2.02 -0.69 1.65
H 0.75 3.96 -1.26
H -1.54 3.36 0.66
H 0.03 0.21 2.56
H 1.44 -0.46 -3.05
H 2.98 -0.72 -0.43
C -0.30 3.73 -1.05
C 0.12 -0.62 1.86
H 2.50 -2.01 -1.53
H 2.18 1.74 -1.08
C -0.47 3.50 0.44
H -1.18 0.86 0.24
H 1.37 2.43 0.76
H -0.37 0.39 -1.93
H -0.15 4.37 1.01
H 1.62 1.99 -2.71
C -1.43 -2.58 1.79
N 0.66 -0.14 0.62
N -1.20 -1.26 1.78
H -1.78 2.30 -1.64
H -0.60 2.63 -2.90
C 2.09 -0.05 -2.27
C 0.30 2.27 0.89
H 0.15 2.10 1.96
C 0.93 -1.25 -0.31
C 1.55 1.32 -1.86
N -0.40 -3.43 1.95
SMILES: Clc1ncnc(NCN2CCCC[C@@H]3CCCC[C@@H]32)n1